Electron affinities of radicals, calculated (gas phase, 298.15 K, ±3 kJ/mol)

| radical | anion | electron affinity (kJ/mol) |
| --- | --- | --- |
| COC(=O)c1cccc(S(=O)(=O)N[CH]C#N)c1 | COC(=O)c1cccc(S(=O)(=O)N[CH-]C#N)c1 | 214 |
| COC(=O)c1cccc(S(=O)(=O)[N]CC#N)c1 | COC(=O)c1cccc(S(=O)(=O)[N-]CC#N)c1 | 373 |